Conformers (calculated, gas phase, atoms numbered as in the SMILES, hydrogens last, ±0.004 eV):

C[Si](C)(C)c1ccc(CNc2ccccc2)cc1

conformer  shape                                                                            relative energy (eV)
1          C1-Si2-C5-C6 -121°; C7-C8-C9-N10 164°; C8-C9-N10-C11 -83°; C9-N10-C11-C12 21°    0.000
2          C1-Si2-C5-C6 19°; C7-C8-C9-N10 27°; C8-C9-N10-C11 81°; C9-N10-C11-C12 162°       0.003
3          C1-Si2-C5-C6 2°; C7-C8-C9-N10 108°; C8-C9-N10-C11 -173°; C9-N10-C11-C12 162°     0.012
4          C1-Si2-C5-C6 -178°; C7-C8-C9-N10 -160°; C8-C9-N10-C11 60°; C9-N10-C11-C12 -166°  0.014
5          C1-Si2-C5-C6 0°; C7-C8-C9-N10 -159°; C8-C9-N10-C11 60°; C9-N10-C11-C12 -165°     0.014

C[Si](C)(C)c1ccc(F)c(S(=O)(=O)c2ccncc2C#N)c1

conformer  shape                                                        relative energy (eV)
1          C1-Si2-C5-C6 -6°; C8-C10-S11-O12 47°; C10-S11-C14-C15 114°   0.000
2          C1-Si2-C5-C6 110°; C8-C10-S11-O12 175°; C10-S11-C14-C15 80°  0.167
3          C1-Si2-C5-C6 109°; C8-C10-S11-O12 -1°; C10-S11-C14-C15 122°  0.196
4          C1-Si2-C5-C6 90°; C8-C10-S11-O12 0°; C10-S11-C14-C15 123°    0.198
5          C1-Si2-C5-C6 14°; C8-C10-S11-O12 -1°; C10-S11-C14-C15 121°   0.199

C[Si](C)(C)c1ccc(N)c2nnc(O)nc12

conformer  shape                                                         relative energy (eV)
1          C1-Si2-C5-C6 -119°; C7-C8-N9-H28 23°; N12-C13-O14-H30 0°      0.000
2          C1-Si2-C5-C6 119°; C7-C8-N9-H28 -167°; N12-C13-O14-H30 -180°  0.036

C[Si](C)(C)c1ccc(OC2CCCC2)c2c(OC(F)(F)F)[nH]nc12

conformer  shape                                                                                               relative energy (eV)
1          C1-Si2-C5-C6 0°; C7-C8-O9-C10 -3°; C8-O9-C10-C11 -78°; C15-C16-O17-C18 -93°; C16-O17-C18-F19 -66°   0.000
2          C1-Si2-C5-C6 -1°; C7-C8-O9-C10 -1°; C8-O9-C10-C11 -172°; C15-C16-O17-C18 -95°; C16-O17-C18-F19 56°  0.007
3          C1-Si2-C5-C6 0°; C7-C8-O9-C10 -4°; C8-O9-C10-C11 170°; C15-C16-O17-C18 -94°; C16-O17-C18-F19 176°   0.009
4          C1-Si2-C5-C6 120°; C7-C8-O9-C10 -2°; C8-O9-C10-C11 170°; C15-C16-O17-C18 94°; C16-O17-C18-F19 66°   0.016
5          C1-Si2-C5-C6 -121°; C7-C8-O9-C10 -3°; C8-O9-C10-C11 79°; C15-C16-O17-C18 -94°; C16-O17-C18-F19 58°  0.077

C[Si](C)(C)c1ccc(Oc2ccccc2[N+](=O)[O-])cc1

conformer  shape                                                                              relative energy (eV)
1          C1-Si2-C5-C6 176°; C7-C8-O9-C10 -26°; C8-O9-C10-C11 128°; C14-C15-N16-O17 -37°     0.000
2          C1-Si2-C5-C6 -138°; C7-C8-O9-C10 -27°; C8-O9-C10-C11 127°; C14-C15-N16-O17 -37°    0.001
3          C1-Si2-C5-C6 156°; C7-C8-O9-C10 -157°; C8-O9-C10-C11 -127°; C14-C15-N16-O17 -142°  0.003
4          C1-Si2-C5-C6 128°; C7-C8-O9-C10 -2°; C8-O9-C10-C11 -84°; C14-C15-N16-O17 -36°      0.011
5          C1-Si2-C5-C6 -58°; C7-C8-O9-C10 -108°; C8-O9-C10-C11 14°; C14-C15-N16-O17 139°     0.028

C[Si](C)(C)c1ccc(S(=O)(=O)c2cnnc(Cl)c2)nc1

conformer  shape                                                      relative energy (eV)
1          C1-Si2-C5-C6 50°; C7-C8-S9-O10 -12°; C8-S9-C12-C13 92°     0.000
2          C1-Si2-C5-C6 -122°; C7-C8-S9-O10 -13°; C8-S9-C12-C13 -81°  0.000
3          C1-Si2-C5-C6 178°; C7-C8-S9-O10 -14°; C8-S9-C12-C13 -83°   0.002
4          C1-Si2-C5-C6 147°; C7-C8-S9-O10 14°; C8-S9-C12-C13 84°     0.007
5          C1-Si2-C5-C6 86°; C7-C8-S9-O10 14°; C8-S9-C12-C13 81°      0.007